# Effects of one substituent (computed, isolated molecules, 298.15 K, machine-learned potential, ±0.6 kcal/mol)

## Bond dissociation enthalpy

substituent      molecule                   product                            bond dissociation enthalpy (kcal/mol)
4-pyridyl        C#CCc1cccnc1-c1ccncc1      C#CCc1c[c]cnc1-c1ccncc1 + [H]      113.5
4-methoxyphenyl  C#CCc1cccnc1-c1ccc(OC)cc1  C#CCc1c[c]cnc1-c1ccc(OC)cc1 + [H]  113.4
propynyl         C#CCc1cccnc1C#CC           C#CCc1c[c]cnc1C#CC + [H]           113.4
formyl           C#CCc1cccnc1C=O            C#CCc1c[c]cnc1C=O + [H]            113.3
acetamido        C#CCc1cccnc1NC(C)=O        C#CCc1c[c]cnc1NC(C)=O + [H]        114.0

## Deprotonation enthalpy

substituent      molecule                 product                      deprotonation enthalpy (kcal/mol)
carbamoyl        NC(=O)CSCc1ccccc1        NC(=O)[CH-]SCc1ccccc1        358.1
methylsulfonyl   CS(=O)(=O)CSCc1ccccc1    CS(=O)(=O)[CH-]SCc1ccccc1    352.0
methoxycarbonyl  COC(=O)CSCc1ccccc1       COC(=O)[CH-]SCc1ccccc1       356.2
nitro            O=[N+]([O-])CSCc1ccccc1  O=[N+]([O-])[CH-]SCc1ccccc1  342.8
formyl           O=CCSCc1ccccc1           O=C[CH-]SCc1ccccc1           349.8